Computed positions (Å), a relaxed molecule. Atoms in the order of the SMILES, hydrogens last

CP(C)c1cc(CN)[nH]n1:

Bonds of each atom but hydrogen, with their lengths:
C1: P2 1.839, H11 1.090, H12 1.090, H13 1.089
P2: C1 1.839, C3 1.837, C4 1.821
C3: P2 1.837, H14 1.088, H15 1.091, H16 1.089
C4: P2 1.821, C5 1.415, N10 1.336
C5: C4 1.415, C6 1.378, H17 1.077
C6: C5 1.378, C7 1.493, N9 1.350
C7: C6 1.493, N8 1.463, H18 1.094, H19 1.091
N8: C7 1.463, H20 1.012, H21 1.011
N9: C6 1.350, N10 1.342, H22 1.005
N10: C4 1.336, N9 1.342

C1: at (2.617, -1.074, -1.701)
P2: at (2.439, -0.497, 0.036)
C3: at (2.288, -2.132, 0.859)
C4: at (0.683, -0.016, 0.004)
C5: at (0.145, 1.245, 0.354)
C6: at (-1.215, 1.121, 0.172)
C7: at (-2.357, 2.070, 0.326)
N8: at (-3.567, 1.327, 0.680)
N9: at (-1.416, -0.144, -0.256)
N10: at (-0.286, -0.860, -0.362)
H11: at (1.814, -1.759, -1.972)
H12: at (3.578, -1.576, -1.812)
H13: at (2.600, -0.217, -2.373)
H14: at (1.520, -2.743, 0.389)
H15: at (3.250, -2.643, 0.803)
H16: at (2.040, -1.989, 1.910)
H17: at (0.685, 2.112, 0.694)
H18: at (-2.074, 2.842, 1.048)
H19: at (-2.546, 2.572, -0.624)
H20: at (-3.509, 1.000, 1.636)
H21: at (-4.379, 1.926, 0.621)
H22: at (-2.311, -0.563, -0.437)